Dissociation curves, computed (gas phase, molecules kept rigid in the shapes that they have in contact, zero with the same shapes far apart, ±0.1 kcal/mol):

C/N=C/N and F, N···H

distance (Å): interaction energy (kcal/mol)
1.20: -3.9
1.40: -15.6
1.60: -18.0
1.80: -16.8
2.00: -14.4
2.30: -10.5
2.60: -7.5
3.10: -4.1
3.60: -2.4
4.60: -0.9
5.60: -0.4
7.60: -0.2

C=CN(C)CCl and c1ccoc1, Cl···C

3.27: -2.2
3.47: -3.5
3.67: -3.8
3.87: -3.6
4.07: -3.2
4.37: -2.6
4.67: -2.0
5.17: -1.3
5.67: -0.8
6.67: -0.4
7.67: -0.2
9.67: -0.1

FCC(Cl)Cl and ClC(Cl)Cl, Cl···Cl

3.57: -1.7
3.77: -4.1
3.97: -4.7
4.17: -4.4
4.37: -3.8
4.67: -2.9
4.97: -2.1
5.47: -1.3
5.97: -0.8
6.97: -0.3
7.97: -0.1
9.97: 0.0

C=CC(=O)C[SiH3] and CCl, C···Cl

2.98: -2.4
3.18: -4.3
3.38: -4.8
3.58: -4.5
3.78: -4.0
4.08: -3.2
4.38: -2.4
4.88: -1.6
5.38: -1.0
6.38: -0.5
7.38: -0.3
9.38: -0.1

OC=O and OC=O, O···H

1.29: -2.3
1.49: -15.7
1.69: -18.4
1.89: -17.1
2.09: -14.5
2.39: -10.6
2.69: -7.6
3.19: -4.3
3.69: -2.6
4.69: -1.1
5.69: -0.5
7.69: -0.2

C[C@@H](F)Br and FC(F)F, Br···C

3.49: -1.9
3.69: -3.1
3.89: -3.4
4.09: -3.2
4.29: -2.9
4.59: -2.3
4.89: -1.8
5.39: -1.2
5.89: -0.8
6.89: -0.4
7.89: -0.2
9.89: -0.1